Computed positions (Å) and forces (eV/Å, ±0.009), distorted molecules. Atoms in the order of the SMILES, hydrogens last

Cc1ccc([C@H]([SiH3])c2ccccc2)cc1

Energy above the relaxed shape: 0.494 eV

C1: at (-1.544, 3.275, 3.118); force (2.252, 0.968, 0.010)
C2: at (-1.168, 2.058, 2.325); force (-0.117, 0.249, 0.247)
C3: at (-2.144, 1.393, 1.574); force (0.197, 0.721, 0.776)
C4: at (-1.806, 0.293, 0.859); force (0.682, -1.707, -1.535)
C5: at (-0.478, -0.185, 0.788); force (-0.266, -0.150, 0.027)
C6: at (-0.121, -1.410, -0.053); force (-0.457, 0.634, -0.325)
Si7: at (1.049, -2.608, 0.797); force (0.742, 0.259, -0.059)
C8: at (0.370, -1.086, -1.482); force (0.562, 2.660, 3.366)
C9: at (0.194, -1.974, -2.450); force (0.069, -2.197, -2.908)
C10: at (0.713, -1.768, -3.729); force (1.063, 2.202, -0.119)
C11: at (1.436, -0.564, -4.020); force (-1.882, -2.016, 2.337)
C12: at (1.594, 0.352, -2.990); force (-0.440, -0.063, 0.176)
C13: at (1.058, 0.127, -1.726); force (-0.071, -1.179, -0.645)
C14: at (0.479, 0.488, 1.536); force (0.971, -0.748, 0.120)
C15: at (0.144, 1.585, 2.324); force (-1.335, -0.674, -1.233)
H16: at (-2.581, 3.326, 3.301); force (-1.172, 0.054, 0.224)
H17: at (-0.993, 3.275, 4.096); force (-0.561, 0.135, -0.852)
H18: at (-1.235, 4.211, 2.552); force (-0.382, -1.012, 0.732)
H19: at (-3.167, 1.730, 1.585); force (-0.119, 0.143, 0.054)
H20: at (-2.542, -0.242, 0.257); force (-0.004, 0.185, 0.229)
H21: at (-1.046, -1.976, -0.179); force (-0.115, -0.108, -0.001)
H22: at (1.165, -3.815, -0.045); force (-0.009, -0.019, 0.014)
H23: at (0.561, -2.982, 2.134); force (-0.068, 0.005, 0.056)
H24: at (2.421, -1.990, 0.931); force (-0.494, -0.263, -0.037)
H25: at (-0.298, -2.915, -2.280); force (-0.272, -0.163, 0.255)
H26: at (0.583, -2.456, -4.525); force (-0.238, -0.679, -0.375)
H27: at (1.749, -0.386, -4.987); force (0.798, 0.385, -1.723)
H28: at (2.077, 1.276, -3.188); force (0.462, 0.656, -0.091)
H29: at (1.194, 0.838, -0.941); force (0.000, 0.305, 0.274)
H30: at (1.517, 0.077, 1.542); force (-0.847, 0.601, 0.024)
H31: at (0.893, 2.064, 2.862); force (1.049, 0.813, 0.981)

C#CC/C=C/[C@H](C=O)c1ccc(F)cc1

Energy above the relaxed shape: 3.595 eV

C1: at (-3.286, -0.326, 2.791); force (0.299, 4.035, 13.099)
C2: at (-3.337, -0.655, 1.724); force (-0.194, -4.410, -13.145)
C3: at (-3.355, -1.115, 0.242); force (-0.212, 3.176, 1.629)
C4: at (-1.994, -1.197, -0.431); force (-7.486, -0.213, 0.953)
C5: at (-0.940, -1.011, 0.160); force (7.834, 2.201, 6.799)
C6: at (0.409, -1.065, -0.421); force (0.761, -0.314, -4.027)
C7: at (1.349, -2.040, 0.129); force (-0.011, -2.179, 4.913)
O8: at (1.149, -2.584, 1.243); force (0.054, 0.939, -2.080)
C9: at (1.169, 0.248, -0.574); force (-1.409, -0.404, -2.564)
C10: at (1.285, 0.919, -1.849); force (0.179, -1.995, 5.777)
C11: at (1.934, 2.071, -1.863); force (2.300, 5.542, 0.751)
C12: at (2.444, 2.790, -0.719); force (-4.155, -10.298, 2.655)
F13: at (3.009, 3.877, -0.731); force (2.333, 4.707, -0.426)
C14: at (2.297, 1.962, 0.592); force (2.138, 6.382, -4.711)
C15: at (1.670, 0.806, 0.552); force (-0.131, -2.348, 3.005)
H16: at (-3.296, -0.003, 3.870); force (0.086, -0.615, -2.118)
H17: at (-3.889, -2.018, 0.146); force (-0.559, -1.136, 0.005)
H18: at (-3.990, -0.315, -0.260); force (0.757, -0.992, 0.269)
H19: at (-2.083, -1.434, -1.390); force (0.026, -1.035, -4.098)
H20: at (-0.814, -0.709, 1.283); force (-1.027, -0.672, -1.989)
H21: at (0.292, -1.474, -1.466); force (0.010, 0.524, 0.418)
H22: at (2.326, -2.310, -0.264); force (0.027, 0.517, -1.154)
H23: at (0.862, 0.490, -2.642); force (-1.438, -1.440, -3.173)
H24: at (2.018, 2.688, -2.725); force (-0.006, -0.014, -1.149)
H25: at (2.750, 2.515, 1.368); force (0.167, -0.220, 1.434)
H26: at (1.651, 0.260, 1.532); force (-0.344, 0.262, -1.072)